# Tautomeric equilibria (calculated, isolated molecules, 298.15 K, from a machine-learned potential, ±1.5 kJ/mol)

| tautomer A | tautomer B | ΔH (A to B) (kJ/mol) | ΔG (A to B) (kJ/mol) | B at equilibrium (%) |
| --- | --- | --- | --- | --- |
| OCc1csc(O)n1 | O=c1[nH]c(CO)cs1 | -33.1 | -33.3 | >99 |